Computed isomers (isolated molecules, 298.15 K):

C13H12BFO2 (±0.7 kcal/mol):

isomer: relative enthalpy (kcal/mol)
- OB(O)[C@@H](c1ccccc1)c1ccc(F)cc1: 6.0
- OB(O)Cc1cccc(-c2ccc(F)cc2)c1: 0.0

C12H16N2O2 (±0.3 kcal/mol):

- CO/C(CCc1ccccc1)=N\CC(N)=O: 4.5
- CO/C(CCc1ccccc1)=N/CC(N)=O: 0.0

C11H22OSi (±0.2 kcal/mol):

- C[Si](C)(C)[C@@H]1C=CCC[C@@H]1CCO: 1.6
- C[Si](C)(C)[C@@H]1C=CCC[C@H]1CCO: 0.0

C9H12O3 (±0.2 kcal/mol):

- C=C(CO/C=C\C(C)=O)[C@@H]1CO1: 1.7
- C=C(CO/C=C/C(C)=O)[C@@H]1CO1: 0.0